Relaxed molecules, calculated positions (Å). Atoms in the order of the SMILES, hydrogens last

atom	x (Å)	y (Å)	z (Å)
O1	-0.585	2.812	-0.177
C2	-0.713	1.604	-0.227
N3	-1.930	1.040	-0.573
C4	-2.277	-0.327	-0.612
C5	-3.361	-0.787	0.135
C6	-3.734	-2.123	0.073
C7	-3.018	-3.017	-0.715
C8	-1.937	-2.560	-1.461
C9	-1.576	-1.218	-1.427
N10	0.278	0.700	0.046
C11	1.609	0.976	0.392
C12	2.392	-0.106	0.803
C13	3.724	0.069	1.141
C14	4.280	1.339	1.070
Cl15	5.944	1.569	1.494
C16	3.514	2.421	0.665
C17	2.178	2.248	0.324
H18	-2.676	1.713	-0.524
H19	-3.902	-0.094	0.767
H20	-4.578	-2.468	0.654
H21	-3.304	-4.058	-0.754
H22	-1.387	-3.243	-2.094
H23	-0.767	-0.850	-2.043
H24	0.010	-0.269	0.088
H25	1.953	-1.094	0.862
H26	4.325	-0.769	1.461
H27	3.961	3.404	0.615
H28	1.578	3.087	0.017

Bonds of each atom but hydrogen, with their lengths:
O1: C2 1.216
C2: O1 1.216, N3 1.385, N10 1.369
N3: C2 1.385, C4 1.411, H18 1.006
C4: N3 1.411, C5 1.395, C9 1.396
C5: C4 1.395, C6 1.388, H19 1.083
C6: C5 1.388, C7 1.390, H20 1.081
C7: C6 1.390, C8 1.391, H21 1.080
C8: C7 1.391, C9 1.390, H22 1.082
C9: C4 1.396, C8 1.390, H23 1.081
N10: C2 1.369, C11 1.403, H24 1.006
C11: N10 1.403, C12 1.397, C17 1.395
C12: C11 1.397, C13 1.385, H25 1.083
C13: C12 1.385, C14 1.388, H26 1.080
C14: C13 1.388, Cl15 1.733, C16 1.386
Cl15: C14 1.733
C16: C14 1.386, C17 1.390, H27 1.081
C17: C11 1.395, C16 1.390, H28 1.076

Double bond: O1=C2
Aromatic bonds: C4:C5, C4:C9, C5:C6, C6:C7, C7:C8, C8:C9, C11:C12, C11:C17, C12:C13, C13:C14, C14:C16, C16:C17

SMILES: O=C(Nc1ccccc1)Nc1ccc(Cl)cc1


atom	x (Å)	y (Å)	z (Å)
C1	-3.231	-1.063	-1.642
O2	-2.108	-0.634	-0.906
C3	-1.196	-1.685	-0.694
C4	0.035	-1.101	-0.045
C5	0.760	-0.201	-1.008
O6	0.778	-0.297	-2.191
O7	1.404	0.913	-0.429
C8	2.192	0.722	0.656
O9	2.612	-0.343	1.008
C10	2.455	2.030	1.345
C11	1.294	2.383	2.248
O12	0.334	1.673	2.405
H13	-2.935	-1.422	-2.632
H14	-3.763	-1.864	-1.120
H15	-3.892	-0.208	-1.752
H16	-1.635	-2.446	-0.040
H17	-0.933	-2.158	-1.646
H18	-0.228	-0.543	0.852
H19	0.726	-1.891	0.248
H20	3.358	1.953	1.950
H21	2.589	2.835	0.621
H22	1.384	3.346	2.775

Bonds of each atom but hydrogen, with their lengths:
C1: O2 1.410, H13 1.094, H14 1.094, H15 1.086
O2: C1 1.410, C3 1.408
C3: O2 1.408, C4 1.509, H16 1.095, H17 1.095
C4: C3 1.509, C5 1.504, H18 1.089, H19 1.090
C5: C4 1.504, O6 1.187, O7 1.411
O6: C5 1.187
O7: C5 1.411, C8 1.354
C8: O7 1.354, O9 1.198, C10 1.502
O9: C8 1.198
C10: C8 1.502, C11 1.513, H20 1.090, H21 1.091
C11: C10 1.513, O12 1.204, H22 1.101
O12: C11 1.204

Double bonds: C5=O6, C8=O9, C11=O12

SMILES: COCCC(=O)OC(=O)CC=O


atom	x (Å)	y (Å)	z (Å)
C1	2.043	-0.550	-1.872
C2	0.679	-0.393	-1.275
O3	-0.171	-1.251	-1.257
O4	0.519	0.833	-0.753
C5	-0.767	1.151	-0.193
C6	-0.760	0.930	1.308
Cl7	-2.286	1.623	1.928
C8	-0.631	-0.526	1.729
O9	-1.621	-1.359	1.188
H10	2.793	-0.426	-1.092
H11	2.131	-1.533	-2.320
H12	2.211	0.225	-2.617
H13	-0.926	2.203	-0.412
H14	-1.542	0.553	-0.666
H15	0.046	1.506	1.760
H16	-0.716	-0.580	2.813
H17	0.374	-0.867	1.455
H18	-1.373	-1.540	0.274

Bonds of each atom but hydrogen, with their lengths:
C1: C2 1.497, H10 1.089, H11 1.084, H12 1.088
C2: C1 1.497, O3 1.208, O4 1.342
O3: C2 1.208
O4: C2 1.342, C5 1.438
C5: O4 1.438, C6 1.517, H13 1.086, H14 1.087
C6: C5 1.517, Cl7 1.787, C8 1.521, H15 1.089
Cl7: C6 1.787
C8: C6 1.521, O9 1.402, H16 1.089, H17 1.096
O9: C8 1.402, H18 0.964

Double bond: C2=O3

SMILES: CC(=O)OC[C@@H](Cl)CO


atom	x (Å)	y (Å)	z (Å)
N1	-1.721	0.510	-3.877
C2	-1.357	0.453	-2.529
C3	-2.147	1.066	-1.553
C4	-1.751	1.069	-0.225
C5	-0.563	0.453	0.177
C6	-0.136	0.449	1.590
C7	-1.002	0.711	2.555
O8	-1.759	0.967	3.397
C9	1.254	0.120	2.004
O10	1.428	-1.322	1.954
C11	2.695	-1.733	2.055
F12	2.711	-3.052	2.075
F13	3.451	-1.322	1.025
F14	3.298	-1.285	3.164
C15	0.220	-0.160	-0.800
C16	-0.166	-0.154	-2.134
H17	-2.712	0.593	-4.034
H18	-1.326	-0.225	-4.441
H19	-3.067	1.557	-1.839
H20	-2.377	1.568	0.504
H21	1.464	0.454	3.018
H22	1.965	0.579	1.318
H23	1.136	-0.666	-0.526
H24	0.462	-0.632	-2.874

Bonds of each atom but hydrogen, with their lengths:
N1: C2 1.397, H17 1.007, H18 1.007
C2: N1 1.397, C3 1.397, C16 1.394
C3: C2 1.397, C4 1.386, H19 1.081
C4: C3 1.386, C5 1.397, H20 1.083
C5: C4 1.397, C6 1.476, C15 1.394
C6: C5 1.476, C7 1.323, C9 1.487
C7: C6 1.323, O8 1.161
O8: C7 1.161
C9: C6 1.487, O10 1.453, H21 1.088, H22 1.089
O10: C9 1.453, C11 1.336
C11: O10 1.336, F12 1.319, F13 1.342, F14 1.339
F12: C11 1.319
F13: C11 1.342
F14: C11 1.339
C15: C5 1.394, C16 1.389, H23 1.082
C16: C2 1.394, C15 1.389, H24 1.082

Double bonds: C6=C7, C7=O8
Aromatic bonds: C2:C3, C2:C16, C3:C4, C4:C5, C5:C15, C15:C16

SMILES: Nc1ccc(C(=C=O)COC(F)(F)F)cc1


atom	x (Å)	y (Å)	z (Å)
C1	-4.605	1.441	-0.595
C2	-3.989	0.715	0.338
C3	-3.186	-0.519	0.051
C4	-1.746	-0.351	0.444
C5	-1.141	-1.161	1.322
N6	0.198	-1.130	1.717
C7	0.975	0.049	1.417
C8	2.257	0.081	2.208
C9	2.792	-0.941	2.874
C10	1.337	0.131	-0.058
C11	1.579	-1.024	-0.798
C12	1.955	-0.939	-2.128
C13	2.098	0.314	-2.731
C14	2.483	0.406	-4.109
N15	2.794	0.479	-5.223
C16	1.859	1.476	-1.996
C17	1.478	1.376	-0.666
H18	-4.566	1.158	-1.639
H19	-5.163	2.331	-0.341
H20	-4.037	1.026	1.376
H21	-3.265	-0.749	-1.014
H22	-3.605	-1.368	0.597
H23	-1.205	0.460	-0.028
H24	-1.698	-1.975	1.771
H25	0.321	-1.434	2.669
H26	0.404	0.958	1.658
H27	2.777	1.030	2.178
H28	2.331	-1.918	2.905
H29	3.729	-0.822	3.398
H30	1.456	-1.987	-0.322
H31	2.137	-1.831	-2.707
H32	1.966	2.440	-2.470
H33	1.278	2.276	-0.098

Bonds of each atom but hydrogen, with their lengths:
C1: C2 1.333, H18 1.082, H19 1.081
C2: C1 1.333, C3 1.500, H20 1.085
C3: C2 1.500, C4 1.502, H21 1.092, H22 1.093
C4: C3 1.502, C5 1.339, H23 1.083
C5: C4 1.339, N6 1.396, H24 1.084
N6: C5 1.396, C7 1.444, H25 1.007
C7: N6 1.444, C8 1.507, C10 1.521, H26 1.100
C8: C7 1.507, C9 1.332, H27 1.083
C9: C8 1.332, H28 1.081, H29 1.080
C10: C7 1.521, C11 1.393, C17 1.393
C11: C10 1.393, C12 1.385, H30 1.081
C12: C11 1.385, C13 1.398, H31 1.079
C13: C12 1.398, C14 1.434, C16 1.396
C14: C13 1.434, N15 1.159
N15: C14 1.159
C16: C13 1.396, C17 1.387, H32 1.080
C17: C10 1.393, C16 1.387, H33 1.083

Double bonds: C1=C2, C4=C5, C8=C9
Triple bond: C14#N15
Aromatic bonds: C10:C11, C10:C17, C11:C12, C12:C13, C13:C16, C16:C17

SMILES: C=CC/C=C/N[C@@H](C=C)c1ccc(C#N)cc1


atom	x (Å)	y (Å)	z (Å)
O1	2.187	-1.710	-1.149
N2	1.569	-0.717	-1.501
O3	1.991	0.153	-2.248
C4	0.210	-0.526	-0.935
Si5	0.305	0.430	0.688
C6	-1.526	0.575	1.246
F7	-2.269	1.236	0.339
F8	-1.660	1.223	2.412
F9	-2.092	-0.637	1.400
H10	-0.211	-1.515	-0.769
H11	-0.370	0.027	-1.670
H12	0.829	1.784	0.479
H13	1.039	-0.325	1.709

Bonds of each atom but hydrogen, with their lengths:
O1: N2 1.221
N2: O1 1.221, O3 1.222, C4 1.484
O3: N2 1.222
C4: N2 1.484, Si5 1.886, H10 1.088, H11 1.087
Si5: C4 1.886, C6 1.920, H12 1.467, H13 1.467
C6: Si5 1.920, F7 1.346, F8 1.341, F9 1.346
F7: C6 1.346
F8: C6 1.341
F9: C6 1.346

Double bond: O1=N2

SMILES: O=[N+]([O-])C[SiH2]C(F)(F)F


atom	x (Å)	y (Å)	z (Å)
C1	1.925	0.215	0.746
C2	1.051	0.339	-0.251
C3	-0.372	0.706	-0.033
Br4	-0.768	2.370	-0.990
C5	-1.355	-0.347	-0.544
C6	-1.213	-1.592	0.213
N7	-1.089	-2.558	0.836
H8	2.946	-0.080	0.560
H9	1.636	0.402	1.771
H10	1.346	0.151	-1.277
H11	-0.562	0.929	1.013
H12	-2.377	0.012	-0.447
H13	-1.171	-0.547	-1.600

Bonds of each atom but hydrogen, with their lengths:
C1: C2 1.332, H8 1.079, H9 1.081
C2: C1 1.332, C3 1.486, H10 1.084
C3: C2 1.486, Br4 1.960, C5 1.528, H11 1.086
Br4: C3 1.960
C5: C3 1.528, C6 1.464, H12 1.088, H13 1.090
C6: C5 1.464, N7 1.156
N7: C6 1.156

Double bond: C1=C2
Triple bond: C6#N7

SMILES: C=C[C@@H](Br)CC#N


atom	x (Å)	y (Å)	z (Å)
O1	-1.859	-2.566	-0.526
C2	-2.640	-2.106	0.547
C3	-2.118	-0.914	1.293
C4	-1.109	-0.092	0.983
C5	-0.244	-0.135	-0.253
O6	-1.033	-0.110	-1.458
C7	0.760	0.991	-0.254
C8	1.834	1.013	-1.362
C9	2.860	1.462	-0.298
C10	1.900	0.934	0.791
H11	-1.737	-1.829	-1.138
H12	-2.714	-2.938	1.250
H13	-3.667	-1.885	0.227
H14	-2.664	-0.704	2.207
H15	-0.892	0.713	1.677
H16	0.289	-1.085	-0.309
H17	-1.627	0.643	-1.398
H18	0.240	1.952	-0.199
H19	1.666	1.659	-2.219
H20	2.037	0.002	-1.715
H21	3.858	1.033	-0.341
H22	2.942	2.548	-0.258
H23	1.790	1.512	1.705
H24	2.126	-0.101	1.052

Bonds of each atom but hydrogen, with their lengths:
O1: C2 1.405, H11 0.966
C2: O1 1.405, C3 1.500, H12 1.092, H13 1.098
C3: C2 1.500, C4 1.338, H14 1.085
C4: C3 1.338, C5 1.509, H15 1.085
C5: C4 1.509, O6 1.441, C7 1.509, H16 1.091
O6: C5 1.441, H17 0.961
C7: C5 1.509, C8 1.543, C10 1.548, H18 1.094
C8: C7 1.543, C9 1.545, H19 1.086, H20 1.090
C9: C8 1.545, C10 1.545, H21 1.087, H22 1.090
C10: C7 1.548, C9 1.545, H23 1.087, H24 1.091

Double bond: C3=C4

SMILES: OC/C=C\[C@@H](O)C1CCC1